Distorted molecules: calculated positions (bohr) and forces (hartree/bohr, ±0.00018); atoms in the order of the SMILES, hydrogens last

N#C/C=C\OP(=O)(O)O:

Energy above the relaxed shape: 0.2235 hartree

13
positions, forces
N 5.170 -4.183 -2.404 -0.2221 0.0262 0.0277
C 2.613 -3.878 -2.137 0.3099 -0.0431 -0.0451
C 0.128 -3.599 -2.301 -0.0583 -0.0001 0.0234
C -0.866 -1.646 -1.075 0.0745 0.0439 -0.0024
O 0.524 0.554 -0.272 -0.0104 -0.0716 -0.0102
P -0.836 2.452 1.563 -0.0921 0.1818 -0.4202
O -3.514 3.075 0.570 0.0705 -0.0262 0.0478
O -0.455 1.823 3.987 0.1952 -0.1811 0.1068
O 1.175 4.969 0.631 -0.0304 -0.0304 0.0153
H -1.154 -5.190 -2.557 0.0057 0.0039 -0.0076
H -2.670 -1.687 -0.658 -0.0912 0.0119 0.0196
H -1.296 2.504 5.063 -0.1435 0.1126 0.2030
H 0.960 5.693 -1.127 -0.0078 -0.0278 0.0419

CN(C)C(=O)C(=O)C1CC1:

Energy above the relaxed shape: 0.0098 hartree

21
positions, forces
C -0.475 -4.165 1.579 -0.0098 -0.0201 0.0291
N -1.447 -1.810 2.583 0.0205 0.0198 -0.0415
C -3.147 -1.980 4.635 -0.0162 0.0009 0.0245
C -0.841 0.513 1.549 -0.0305 -0.0004 0.0206
O -1.851 2.484 2.298 0.0122 -0.0120 -0.0079
C 1.159 0.760 -0.520 0.0205 -0.0233 0.0222
O 3.132 -0.462 -0.321 -0.0179 0.0127 -0.0072
C 0.688 2.667 -2.437 -0.0173 0.0000 -0.0012
C 2.919 4.025 -3.437 0.0471 -0.0056 0.0215
C 1.793 2.085 -5.023 -0.0050 -0.0189 -0.0172
H 0.990 -4.872 2.934 -0.0093 0.0004 -0.0166
H 0.275 -3.937 -0.279 0.0065 0.0008 -0.0074
H -2.070 -5.578 1.517 0.0162 0.0140 0.0003
H -4.869 -3.093 4.190 0.0106 0.0050 -0.0018
H -3.734 -0.066 5.180 0.0033 -0.0079 -0.0007
H -2.188 -2.917 6.239 -0.0056 0.0045 -0.0044
H -1.070 3.695 -2.280 0.0009 -0.0032 -0.0014
H 4.736 3.584 -2.430 -0.0210 0.0038 -0.0147
H 2.691 5.929 -3.934 -0.0044 0.0220 -0.0047
H 2.792 0.274 -5.170 -0.0065 0.0094 0.0008
H 0.663 2.639 -6.660 0.0055 -0.0020 0.0075

OB(O)[C@H]1C[C@H]1/C=C\Cc1ccccc1:

Energy above the relaxed shape: 0.0739 hartree

30
positions, forces
O 2.593 5.053 -3.193 0.0441 0.1273 0.0046
B 2.179 2.750 -3.137 -0.0163 -0.1465 0.0472
O 0.308 1.781 -4.533 -0.0413 -0.0544 -0.0288
C 3.505 0.897 -1.053 0.0004 0.0012 -0.1020
C 5.529 2.013 0.572 -0.0173 -0.0438 0.0066
C 2.960 1.180 1.537 -0.0082 -0.0229 0.0771
C 1.112 3.066 2.486 0.0186 -0.0015 -0.0087
C -1.032 2.529 3.667 0.0116 -0.0298 -0.0053
C -1.887 -0.166 4.187 -0.0791 0.0397 -0.0507
C -2.438 -1.659 1.740 0.0035 -0.0130 -0.0168
C -1.199 -3.992 1.298 -0.0043 0.0313 0.0476
C -1.531 -5.334 -0.844 -0.0247 -0.0297 -0.0796
C -3.170 -4.485 -2.892 0.0181 0.0744 0.0989
C -4.353 -1.955 -2.440 0.0170 -0.0875 -0.0554
C -4.056 -0.757 -0.267 0.0254 0.0486 0.0851
H 1.763 6.050 -4.419 -0.0098 0.0053 -0.0090
H -0.252 -0.056 -4.350 0.0217 0.0504 0.0017
H 3.687 -1.100 -1.756 0.0035 0.0221 0.0089
H 5.893 3.936 0.470 0.0072 0.0305 -0.0043
H 7.006 0.706 0.939 0.0146 0.0004 0.0083
H 3.008 -0.698 2.582 -0.0030 0.0290 -0.0091
H 1.677 4.993 2.095 -0.0053 0.0036 0.0025
H -2.147 4.008 4.305 -0.0220 0.0252 0.0103
H -3.691 -0.094 5.303 0.0156 -0.0004 -0.0081
H -0.598 -1.036 5.249 0.0525 -0.0413 0.0405
H -0.037 -4.784 2.830 -0.0024 0.0055 -0.0094
H -0.512 -7.149 -1.140 -0.0093 0.0151 0.0051
H -3.387 -5.444 -4.549 -0.0056 -0.0245 -0.0404
H -5.436 -1.150 -3.935 -0.0085 0.0043 -0.0072
H -4.857 1.161 0.098 0.0030 -0.0185 -0.0092

C=C[C@H](S/C=C/[C@H]1CO1)C(F)(F)F:

Energy above the relaxed shape: 0.0060 hartree

22
positions, forces
C 2.862 -4.071 -0.892 0.0093 0.0246 0.0123
C 3.796 -2.028 0.285 0.0000 0.0012 0.0082
C 2.527 -0.920 2.572 0.0051 0.0145 -0.0006
S 1.211 2.265 1.880 -0.0031 -0.0131 -0.0047
C -1.226 1.292 -0.185 0.0116 0.0101 0.0067
C -3.402 2.555 -0.296 0.0007 -0.0196 -0.0118
C -5.322 1.895 -2.198 0.0021 -0.0037 -0.0315
C -4.855 2.329 -4.955 0.0003 -0.0087 0.0218
O -4.760 -0.195 -3.909 -0.0012 0.0212 0.0065
C 4.354 -0.535 4.791 0.0079 -0.0235 -0.0351
F 3.228 0.335 6.785 -0.0069 0.0078 0.0214
F 5.381 -2.814 5.345 -0.0003 0.0105 0.0042
F 6.254 1.027 4.165 -0.0025 -0.0027 0.0045
H 3.794 -4.748 -2.524 0.0049 -0.0097 -0.0137
H 1.177 -4.967 -0.227 -0.0060 -0.0048 0.0012
H 5.520 -1.022 -0.291 -0.0095 -0.0083 -0.0022
H 1.020 -2.135 3.250 -0.0026 -0.0003 0.0009
H -0.750 -0.173 -1.525 -0.0023 -0.0029 0.0002
H -3.840 4.030 0.984 -0.0032 0.0116 0.0109
H -7.282 1.958 -1.645 -0.0023 -0.0012 0.0041
H -3.055 3.138 -5.483 0.0018 -0.0022 -0.0006
H -6.425 2.708 -6.188 -0.0038 -0.0010 -0.0029

CS(=O)(=O)[C@H](C=O)/C=C/c1ccc([N+](=O)[O-])cc1:

Energy above the relaxed shape: 0.0304 hartree

29
positions, forces
C 1.886 -4.602 4.625 0.0218 0.0014 0.0064
S 0.451 -6.350 2.286 -0.1829 0.1133 0.0054
O 0.925 -8.891 2.394 0.0374 -0.0916 0.0032
O -2.421 -5.595 2.463 0.0993 -0.0229 -0.0066
C 1.413 -5.044 -0.648 0.0164 -0.0004 -0.0089
C 4.076 -6.078 -0.952 0.0044 0.0033 -0.0097
O 5.928 -4.817 -0.542 0.0012 -0.0007 0.0014
C 1.265 -2.230 -0.766 -0.0010 0.0006 0.0025
C -0.904 -1.003 -1.200 0.0004 -0.0017 0.0000
C -1.213 1.748 -1.280 0.0004 -0.0003 -0.0006
C -3.662 2.736 -1.289 -0.0010 0.0004 -0.0001
C -4.082 5.325 -1.327 0.0005 -0.0004 0.0002
C -2.006 6.917 -1.362 -0.0003 0.0002 0.0000
N -2.420 9.660 -1.392 0.0002 -0.0003 -0.0002
O -0.554 11.021 -1.393 -0.0002 0.0001 0.0000
O -4.604 10.411 -1.414 0.0001 0.0001 0.0000
C 0.455 6.008 -1.377 0.0003 -0.0006 0.0000
C 0.837 3.420 -1.342 -0.0001 0.0011 0.0001
H 1.308 -5.415 6.421 -0.0010 -0.0015 -0.0018
H 1.368 -2.620 4.524 -0.0016 -0.0022 -0.0035
H 3.898 -4.879 4.324 0.0053 0.0044 0.0065
H 0.155 -5.967 -2.003 -0.0011 -0.0013 0.0041
H 4.208 -8.073 -1.509 0.0004 -0.0004 0.0006
H 3.021 -1.245 -0.421 0.0006 0.0001 0.0000
H -2.617 -2.099 -1.449 0.0001 -0.0003 0.0009
H -5.258 1.460 -1.252 0.0003 -0.0001 0.0001
H -5.962 6.111 -1.327 -0.0001 0.0000 0.0000
H 2.013 7.320 -1.425 -0.0001 0.0000 0.0000
H 2.748 2.703 -1.384 0.0003 -0.0002 0.0000

CCOC(=O)/C=C\c1ccc(C#N)cc1:

Energy above the relaxed shape: 0.0137 hartree

26
positions, forces
C -5.655 -5.214 -5.976 -0.0056 -0.0147 0.0129
C -4.731 -4.058 -3.578 0.0081 0.0075 0.0159
O -2.529 -2.596 -4.207 0.0112 0.0063 -0.0085
C -1.378 -1.347 -2.312 -0.0483 -0.0316 0.0480
O -2.222 -1.483 -0.134 0.0148 0.0074 -0.0293
C 0.863 -0.105 -3.112 0.0445 0.0309 -0.0187
C 2.566 1.298 -1.763 -0.0421 -0.0247 0.0004
C 2.588 2.005 0.900 0.0556 -0.0073 -0.0091
C 5.029 2.143 2.064 -0.0057 0.0013 -0.0110
C 5.289 2.861 4.556 -0.0120 -0.0002 -0.0008
C 3.080 3.474 5.940 0.0173 -0.0007 0.0136
C 3.371 4.220 8.593 -0.0108 -0.0125 -0.0504
N 3.505 4.851 10.656 0.0040 0.0087 0.0314
C 0.712 3.333 4.802 0.0259 0.0028 0.0055
C 0.555 2.617 2.288 -0.0660 0.0068 0.0121
H -6.062 -3.759 -7.278 -0.0102 0.0148 -0.0158
H -7.343 -6.336 -5.543 0.0029 0.0036 -0.0051
H -4.264 -6.421 -6.849 0.0055 -0.0053 0.0011
H -6.089 -2.776 -2.694 -0.0013 -0.0030 -0.0032
H -4.201 -5.439 -2.141 -0.0001 -0.0005 -0.0019
H 1.350 -0.301 -5.121 -0.0061 -0.0024 0.0101
H 4.125 1.891 -2.828 0.0225 0.0088 -0.0116
H 6.713 1.713 0.938 -0.0079 0.0010 0.0050
H 7.143 2.947 5.402 -0.0013 0.0012 0.0028
H -0.887 3.842 5.896 -0.0142 0.0017 0.0041
H -1.382 2.524 1.494 0.0194 0.0001 0.0026